Calculated conformers (isolated molecules, atoms numbered as in the SMILES, hydrogens last, machine-learned potential, ±0.4 kJ/mol)

C=Cc1cncc(CC)c1:

conformer  shape                                 relative energy (kJ/mol)
1          C1-C2-C3-C4 180°; C6-C7-C8-C9 94°     0.00
2          C1-C2-C3-C4 -171°; C6-C7-C8-C9 -87°   0.13
3          C1-C2-C3-C4 -16°; C6-C7-C8-C9 99°     1.77
4          C1-C2-C3-C4 16°; C6-C7-C8-C9 89°      1.87
5          C1-C2-C3-C4 -178°; C6-C7-C8-C9 -164°  3.04

C=Cc1cncc(Cc2ccccc2)c1:

conformer  shape                                                   relative energy (kJ/mol)
1          C1-C2-C3-C4 174°; C6-C7-C8-C9 -150°; C7-C8-C9-C10 73°   0.00
2          C1-C2-C3-C4 -173°; C6-C7-C8-C9 140°; C7-C8-C9-C10 114°  0.00
3          C1-C2-C3-C4 1°; C6-C7-C8-C9 -118°; C7-C8-C9-C10 -113°   2.25
4          C1-C2-C3-C4 19°; C6-C7-C8-C9 -117°; C7-C8-C9-C10 65°    2.33

C=Cc1cncc([N+](=O)[O-])c1:

conformer  shape                               relative energy (kJ/mol)
1          C1-C2-C3-C4 -180°; C6-C7-N8-O9 -1°  0.00
2          C1-C2-C3-C4 -1°; C6-C7-N8-O9 180°   2.00

CC(=O)Nc1cncc(Br)c1:

conformer  shape                                relative energy (kJ/mol)
1          C1-C2-N4-C5 -177°; C2-N4-C5-C6 178°  0.00
2          C1-C2-N4-C5 -178°; C2-N4-C5-C6 0°    5.21
3          C1-C2-N4-C5 -1°; C2-N4-C5-C6 -179°   17.83
4          C1-C2-N4-C5 -1°; C2-N4-C5-C6 0°      20.20

CC(=O)Nc1cncc(C(C)=O)c1:

conformer  shape                                                     relative energy (kJ/mol)
1          C1-C2-N4-C5 -178°; C2-N4-C5-C6 -180°; C8-C9-C10-C11 179°  0.00
2          C1-C2-N4-C5 178°; C2-N4-C5-C6 1°; C8-C9-C10-C11 0°        1.38
3          C1-C2-N4-C5 176°; C2-N4-C5-C6 -177°; C8-C9-C10-C11 1°     2.94
4          C1-C2-N4-C5 177°; C2-N4-C5-C6 2°; C8-C9-C10-C11 -179°     9.27
5          C1-C2-N4-C5 0°; C2-N4-C5-C6 -180°; C8-C9-C10-C11 -1°      14.25

CC(=O)Nc1cncc(C(C)C)c1:

conformer  shape                                                    relative energy (kJ/mol)
1          C1-C2-N4-C5 -177°; C2-N4-C5-C6 178°; C8-C9-C10-C11 118°  0.00
2          C1-C2-N4-C5 177°; C2-N4-C5-C6 -178°; C8-C9-C10-C11 -62°  2.58
3          C1-C2-N4-C5 177°; C2-N4-C5-C6 2°; C8-C9-C10-C11 -118°    7.43
4          C1-C2-N4-C5 -180°; C2-N4-C5-C6 0°; C8-C9-C10-C11 -118°   7.75
5          C1-C2-N4-C5 -177°; C2-N4-C5-C6 -2°; C8-C9-C10-C11 61°    8.86